# Computed deprotonation enthalpies of CC(=O)OC1COO1 (isolated molecules, 298.15 K, ±0.5 kcal/mol)

ion formed: atom, deprotonation enthalpy (kcal/mol)
[CH2-]C(=O)OC1COO1: C, 359.4